Effects of one substituent (calculated, isolated molecules, 298.15 K, ±0.02 eV)

**Bond dissociation enthalpy**

| substituent | molecule | product | bond dissociation enthalpy (eV) |
| --- | --- | --- | --- |
| formyl | C#CCS(=O)(=O)NCC=O | C#CCS([NH])(=O)=O + [CH2]C=O | 3.597 |
| cyclopropyl | C#CCS(=O)(=O)NCC1CC1 | C#CCS([NH])(=O)=O + [CH2]C1CC1 | 3.840 |
| isopropyl | C#CCS(=O)(=O)NCC(C)C | C#CCS([NH])(=O)=O + [CH2]C(C)C | 3.957 |
| acetoxy | C#CCS(=O)(=O)NCOC(C)=O | C#CCS([NH])(=O)=O + [CH2]OC(C)=O | 4.145 |
| cyano | C#CCS(=O)(=O)NCC#N | C#CCS([NH])(=O)=O + [CH2]C#N | 3.392 |
| dimethylamino | C#CCS(=O)(=O)NCN(C)C | C#CCS([NH])(=O)=O + [CH2]N(C)C | 3.684 |
| benzyl | C#CCS(=O)(=O)NCCc1ccccc1 | C#CCS([NH])(=O)=O + [CH2]Cc1ccccc1 | 4.033 |
| hydroxy | C#CCS(=O)(=O)NCO | C#CCS([NH])(=O)=O + [CH2]O | 4.033 |
| bromo | C#CCS(=O)(=O)NCBr | C#CCS([NH])(=O)=O + [CH2]Br | 3.940 |
| methylthio | C#CCS(=O)(=O)NCSC | C#CCS([NH])(=O)=O + [CH2]SC | 3.617 |
| ethyl | C#CCS(=O)(=O)NCCC | C#CCS([NH])(=O)=O + [CH2]CC | 3.935 |
| acetamido | C#CCS(=O)(=O)NCNC(C)=O | C#CCS([NH])(=O)=O + [CH2]NC(C)=O | 3.850 |
| mercapto | C#CCS(=O)(=O)NCS | C#CCS([NH])(=O)=O + [CH2]S | 3.651 |
| trifluoromethyl | C#CCS(=O)(=O)NCC(F)(F)F | C#CCS([NH])(=O)=O + [CH2]C(F)(F)F | 3.926 |
| nitro | C#CCS(=O)(=O)NC[N+](=O)[O-] | C#CCS([NH])(=O)=O + [CH2][N+](=O)[O-] | 3.936 |
| carboxy | C#CCS(=O)(=O)NCC(=O)O | C#CCS([NH])(=O)=O + [CH2]C(=O)O | 3.718 |
| fluoro | C#CCS(=O)(=O)NCF | C#CCS([NH])(=O)=O + [CH2]F | 4.193 |
| methylsulfonyl | C#CCS(=O)(=O)NCS(C)(=O)=O | C#CCS([NH])(=O)=O + [CH2]S(C)(=O)=O | 4.024 |
| amino | C#CCS(=O)(=O)NCN | C#CCS([NH])(=O)=O + [CH2]N | 3.733 |
| tert-butyl | C#CCS(=O)(=O)NCC(C)(C)C | C#CCS([NH])(=O)=O + [CH2]C(C)(C)C | 3.990 |

| substituent | molecule | product | bond dissociation enthalpy (eV) |
| --- | --- | --- | --- |
| peroxycarboxy | CCCCC(=O)OO | C[CH]CCC(=O)OO + [H] | 4.300 |
| cyclopropyl | CCCCC1CC1 | C[CH]CCC1CC1 + [H] | 4.277 |
| mercapto | CCCCS | C[CH]CCS + [H] | 4.281 |
| hydroxy | 1-butanol (CCCCO) | C[CH]CCO + [H] | 4.268 |
| diazomethyl | CCCCC=[N+]=[N-] | C[CH]CCC=[N+]=[N-] + [H] | 4.281 |
| methyl | pentane (CCCCC) | C[CH]CCC + [H] | 4.279 |
| nitro | CCCC[N+](=O)[O-] | C[CH]CC[N+](=O)[O-] + [H] | 4.300 |
| nitrooxy | CCCCO[N+](=O)[O-] | C[CH]CCO[N+](=O)[O-] + [H] | 4.299 |
| isopropyl | CCCCC(C)C | C[CH]CCC(C)C + [H] | 4.278 |
| tert-butyl | CCCCC(C)(C)C | C[CH]CCC(C)(C)C + [H] | 4.282 |
| carbamoyl | CCCCC(N)=O | C[CH]CCC(N)=O + [H] | 4.298 |
| dimethoxyphosphoryloxy | CCCCOP(=O)(OC)OC | C[CH]CCOP(=O)(OC)OC + [H] | 4.269 |
| dimethylamino | CCCCN(C)C | C[CH]CCN(C)C + [H] | 4.272 |
| bromo | CCCCBr | C[CH]CCBr + [H] | 4.292 |
| methoxycarbonyl | CCCCC(=O)OC | C[CH]CCC(=O)OC + [H] | 4.296 |
| acetoxy | CCCCOC(C)=O | C[CH]CCOC(C)=O + [H] | 4.295 |
| nitrosooxy | CCCCON=O | C[CH]CCON=O + [H] | 4.288 |
| phosphonooxy | CCCCOP(=O)(O)O | C[CH]CCOP(=O)(O)O + [H] | 4.282 |
| cyano | CCCCC#N | C[CH]CCC#N + [H] | 4.298 |
| vinyl | C=CCCCC | C=CCC[CH]C + [H] | 4.277 |

**Deprotonation enthalpy**

| substituent | molecule | product | deprotonation enthalpy (eV) |
| --- | --- | --- | --- |
| fluoro | O=C(NC(F)F)c1ccccc1 | O=C([N-]C(F)F)c1ccccc1 | 14.613 |
| methylsulfonyl | CS(=O)(=O)C(F)NC(=O)c1ccccc1 | CS(=O)(=O)C(F)[N-]C(=O)c1ccccc1 | 14.342 |
| hydroxymethyl | O=C(NC(F)CO)c1ccccc1 | O=C([N-]C(F)CO)c1ccccc1 | 14.579 |
| cyano | N#CC(F)NC(=O)c1ccccc1 | N#CC(F)[N-]C(=O)c1ccccc1 | 14.371 |
| hydroxy | O=C(NC(O)F)c1ccccc1 | O=C([N-]C(O)F)c1ccccc1 | 14.691 |
| formyl | O=CC(F)NC(=O)c1ccccc1 | O=CC(F)[N-]C(=O)c1ccccc1 | 14.655 |
| tert-butyl | CC(C)(C)C(F)NC(=O)c1ccccc1 | CC(C)(C)C(F)[N-]C(=O)c1ccccc1 | 14.918 |
| methylthio | CSC(F)NC(=O)c1ccccc1 | CSC(F)[N-]C(=O)c1ccccc1 | 14.733 |
| amino | NC(F)NC(=O)c1ccccc1 | NC(F)[N-]C(=O)c1ccccc1 | 14.844 |
| carboxy | O=C(NC(F)C(=O)O)c1ccccc1 | O=C([N-]C(F)C(=O)O)c1ccccc1 | 14.137 |
| acetamido | CC(=O)NC(F)NC(=O)c1ccccc1 | CC(=O)NC(F)[N-]C(=O)c1ccccc1 | 14.574 |
| trifluoromethyl | O=C(NC(F)C(F)(F)F)c1ccccc1 | O=C([N-]C(F)C(F)(F)F)c1ccccc1 | 14.523 |
| carbamoyl | NC(=O)C(F)NC(=O)c1ccccc1 | NC(=O)C(F)[N-]C(=O)c1ccccc1 | 14.550 |
| mercapto | O=C(NC(F)S)c1ccccc1 | O=C([N-]C(F)S)c1ccccc1 | 14.595 |
| methoxy | COC(F)NC(=O)c1ccccc1 | COC(F)[N-]C(=O)c1ccccc1 | 14.913 |
| ethynyl | C#CC(F)NC(=O)c1ccccc1 | C#CC(F)[N-]C(=O)c1ccccc1 | 14.816 |
| vinyl | C=CC(F)NC(=O)c1ccccc1 | C=CC(F)[N-]C(=O)c1ccccc1 | 14.913 |
| nitro | O=C(NC(F)[N+](=O)[O-])c1ccccc1 | O=C([N-]C(F)[N+](=O)[O-])c1ccccc1 | 14.252 |
| cyclopropyl | O=C(NC(F)C1CC1)c1ccccc1 | O=C([N-]C(F)C1CC1)c1ccccc1 | 14.935 |
| acetyl | CC(=O)C(F)NC(=O)c1ccccc1 | CC(=O)C(F)[N-]C(=O)c1ccccc1 | 14.730 |